Geometry, computed (gas phase, Å, at the energy minimum):

25
C9H12O3S
H 1.035 1.454 2.056
C 1.210 -0.516 1.238
C 0.392 0.738 1.541
H 1.083 0.101 3.967
O -2.066 1.130 -2.522
C -1.796 -0.288 -2.692
H 0.659 -0.881 -1.635
H -1.611 1.791 -0.720
C 1.746 -0.707 3.692
H 0.023 0.954 -2.834
O -1.379 1.597 0.209
H -1.017 0.920 -4.355
S 0.186 -1.876 0.545
H 2.571 -1.927 2.208
H -2.533 -0.764 -3.327
H -2.263 -1.274 -0.793
H 1.952 -0.272 0.475
C 1.905 -1.101 2.430
C -0.063 1.390 0.259
H 2.289 -1.192 4.490
O 0.692 1.669 -0.643
H -0.462 0.506 2.172
C -0.926 0.719 -3.296
C -0.186 -1.181 -1.026
C -1.440 -0.991 -1.439
SMILES: C=C[C@H](CC(=O)O)S/C=C/[C@@H]1CO1

35
C10H20N4O
H -2.223 -0.940 1.441
N 0.158 -0.640 -0.368
H -1.869 5.254 0.332
H -0.165 0.520 -2.087
H -0.604 3.993 1.853
N -1.813 4.255 0.180
H 2.752 -2.241 0.865
H -0.877 -2.469 -0.133
H 2.687 -1.333 -0.642
H 0.082 -4.726 -0.078
H 1.057 -2.986 -1.560
C -1.529 3.570 1.456
H 0.736 -0.972 -2.360
N -0.428 1.566 0.427
O 0.152 2.894 -1.447
C 0.608 2.293 -0.271
C 0.101 -2.021 0.099
H -0.525 3.533 -1.161
H 1.812 -4.977 -0.311
H 0.204 -2.001 1.186
C -1.747 -0.007 1.198
C 2.581 -2.326 -0.210
N -2.194 1.190 1.722
H 1.219 -4.276 1.194
H 1.385 1.580 -0.531
H -1.021 -1.035 -2.091
C -1.392 2.105 1.235
C -0.665 0.204 0.384
C 1.068 -4.303 0.113
C 1.200 -2.905 -0.479
H -2.308 3.700 2.208
H 3.357 -2.970 -0.624
C -0.089 -0.527 -1.807
H -2.724 3.961 -0.152
H 1.013 3.034 0.422
SMILES: CC(C)CN(C)c1cnc(CN)n1CO

17
C6H7NO3
H 2.225 -2.177 -0.086
C -0.937 1.453 -1.243
H 0.736 0.905 1.653
H -2.188 -0.727 -0.520
O -0.225 -2.600 -0.200
H 1.270 1.425 0.056
H -1.385 1.600 0.815
H -1.866 -0.737 1.222
O 3.150 -0.425 0.406
C -1.441 -0.521 0.242
C -0.240 -1.422 0.046
N 0.897 -0.629 0.229
C 2.186 -1.117 0.179
H -0.445 2.434 -1.370
C 0.599 0.748 0.583
C -0.875 0.891 0.162
O -1.461 0.900 -2.175
SMILES: O=C[C@H]1CC(=O)N(C=O)C1

25
C7H17N
H -0.854 -2.592 -1.783
H -1.888 -4.679 -0.887
H -1.950 -0.978 -0.227
H 0.022 0.697 1.468
H 1.172 1.997 -1.044
H -2.014 -3.942 0.709
H 2.123 1.355 0.283
C 1.055 3.155 0.760
H 3.014 3.724 0.714
H 2.144 4.319 -0.515
H 0.142 -0.303 -1.411
H -2.965 -3.308 -0.631
C -0.869 -2.771 -0.705
C 0.031 0.865 0.387
H 0.101 3.625 0.513
C 0.136 -0.473 -0.330
C -1.997 -3.732 -0.361
C 1.163 1.819 0.036
H 0.092 -3.228 -0.457
H 1.097 -0.937 -0.088
C -0.988 -1.437 0.018
H -0.928 1.333 0.142
H -0.997 -1.611 1.098
N 2.114 4.120 0.476
H 1.042 2.983 1.838
SMILES: CCCCCCCN

13
C6H4N2O
N 0.154 -0.725 -0.665
C 2.208 -0.352 0.610
O -3.272 -0.085 -1.520
C 3.356 -0.531 0.931
H -1.881 -1.379 -2.215
H 4.370 -0.705 1.197
H 0.427 1.436 1.644
C 0.853 -0.111 0.262
N 0.104 0.845 0.898
C -1.090 -0.143 -0.622
C -2.162 -0.570 -1.522
H -1.930 1.487 0.658
C -1.138 0.834 0.344
SMILES: C#Cc1nc(C=O)c[nH]1

20
C5H12N2O
H -2.017 0.044 2.294
H 3.884 -0.265 -0.359
N -0.969 -1.058 -1.426
H 3.012 1.110 -1.080
C -0.775 -0.497 -0.092
H 0.530 0.929 0.847
H 0.407 1.101 -0.896
C 0.472 0.365 -0.088
O 1.768 -1.617 -0.394
H 3.104 0.968 0.666
C -2.001 0.327 0.271
H -1.830 -1.590 -1.455
H -2.645 1.469 1.842
C 1.755 -0.410 -0.261
H -0.218 -1.709 -1.617
C 3.028 0.394 -0.258
H -2.894 -0.284 0.086
N -1.904 0.812 1.645
H -2.056 1.186 -0.399
H -0.649 -1.275 0.673
SMILES: CC(=O)C[C@H](N)CN